Reaction energies (calculated, isolated molecules, 298.15 K, ±3 to 5 kJ/mol)

reaction: ΔH (kJ/mol)
- O=C(NCCl)c1cccc(-c2ccccc2)c1 + hydrogen chloride, Cl = CNC(=O)c1cccc(-c2ccccc2)c1 + chlorine, ClCl: 124.1
- CNC(=O)c1cc(-c2ccccc2)cc([N+](=O)[O-])c1 + water, O = CNC(=O)c1cccc(-c2ccccc2)c1 + nitric acid, O[N+](=O)[O-]: 127.0
- CNC(=O)c1ccc([N+](=O)[O-])c(-c2ccccc2)c1 + water, O = CNC(=O)c1cccc(-c2ccccc2)c1 + nitric acid, O[N+](=O)[O-]: 106.0
- CNC(=O)c1cccc(-c2cccc(Cl)c2)c1 + hydrogen chloride, Cl = CNC(=O)c1cccc(-c2ccccc2)c1 + chlorine, ClCl: 123.4
- Nc1c(OC(F)(F)F)nnn1C#Cc1cccc2nc([N+](=O)[O-])ncc12 + water, O = Nc1c(OC(F)(F)F)nnn1C#Cc1cccc2ncncc12 + nitric acid, O[N+](=O)[O-]: 101.1
- Nc1c(OC(F)(F)F)nnn1C#Cc1c([N+](=O)[O-])ccc2ncncc12 + water, O = Nc1c(OC(F)(F)F)nnn1C#Cc1cccc2ncncc12 + nitric acid, O[N+](=O)[O-]: 116.9
- Nc1c(OC(F)(F)F)nnn1C#Cc1ccc(Cl)c2ncncc12 + hydrogen chloride, Cl = Nc1c(OC(F)(F)F)nnn1C#Cc1cccc2ncncc12 + chlorine, ClCl: 110.4
- Nc1c(OC(F)(F)F)nnn1C#Cc1cccc2ncnc(Cl)c12 + hydrogen chloride, Cl = Nc1c(OC(F)(F)F)nnn1C#Cc1cccc2ncncc12 + chlorine, ClCl: 116.3
- C[Si](C)(C)C1C=CC(Cl)C=C1 + hydrogen chloride, Cl = C[Si](C)(C)C1C=CCC=C1 + chlorine, ClCl: 133.7
- C[Si](C)(C)C1C=CCCC1Cl = C[Si](C)(C)C1C=CCC=C1 + hydrogen chloride, Cl: 52.6
- C[Si](C)(C)C1C=CCCC1Br = C[Si](C)(C)C1C=CCC=C1 + hydrogen bromide, Br: 61.6
- C[Si](C)(C)C1C=CCC(Br)C1 = C[Si](C)(C)C1C=CCC=C1 + hydrogen bromide, Br: 62.1